**Bonds broken and formed, calculated (gas phase, 298.15 K, bond dissociation enthalpies in kJ/mol, ±3 kJ/mol)**

CC(=O)c1ccc2cccc(C#N)c2c1 + [H][H] -> CC(=O)c1ccc2ccccc2c1 + C#N: ΔH -3.6 kJ/mol
  broken: C-C in CC(=O)c1ccc2cccc(C#N)c2c1 562.7, H-H in [H][H] 435.4
  formed: C-H in CC(=O)c1ccc2ccccc2c1 473.4, C-H in C#N 528.3

CC(=O)c1ccc2cccc(C(C)C)c2c1 + CCl -> CC(C)C + CC(=O)c1ccc2cccc(Cl)c2c1: ΔH -7.6 kJ/mol
  broken: C-C in CC(=O)c1ccc2cccc(C(C)C)c2c1 418.7, C-Cl in CCl 349.7
  formed: C-C in CC(C)C 369.2, C-Cl in CC(=O)c1ccc2cccc(Cl)c2c1 406.8